Bonds broken and formed, calculated (isolated molecules, 298.15 K, bond dissociation enthalpies in kJ/mol, ±3 kJ/mol)

COC(=O)C1CC(SC)C(=O)O1 + CCl (chloromethane) -> C (methane) + COC(=O)C1CC(SCCl)C(=O)O1: ΔH -12 kJ/mol
  broken: H-C in COC(=O)C1CC(SC)C(=O)O1 401, C-Cl in CCl (chloromethane) 350
  formed: H-C in C (methane) 438, C-Cl in COC(=O)C1CC(SCCl)C(=O)O1 325

COC(=O)C1CC(c2ccccc2)OC1=O + S (hydrogen sulfide) -> Sc1ccccc1 (thiophenol) + COC(=O)C1CCOC1=O: ΔH 32 kJ/mol
  broken: C-C in COC(=O)C1CC(c2ccccc2)OC1=O 426, S-H in S (hydrogen sulfide) 380
  formed: C-S in Sc1ccccc1 (thiophenol) 366, C-H in COC(=O)C1CCOC1=O 408